Computed bond lengths and angles (gas phase, atoms numbered as in the SMILES, hydrogens last)

C=C[C@H](CF)OC/C=C/CF

bond	length (Å)
C1=C2	1.331
C2-C3	1.500
C3-C4	1.509
C4-F5	1.386
C3-O6	1.420
O6-C7	1.414
C7-C8	1.500
C8=C9	1.329
C9-C10	1.489
C10-F11	1.385

angle	value (degrees)
C1-C2-C3	123.7
C2-C3-C4	110.4
C2-C3-O6	110.8
C4-C3-O6	106.7
C3-C4-F5	110.2
C3-O6-C7	113.1
O6-C7-C8	113.5
C7-C8-C9	124.0
C8-C9-C10	124.1
C9-C10-F11	111.6

C=C[C@H](CF)OC/C=C\CF

bond	length (Å)
C1=C2	1.331
C2-C3	1.497
C3-C4	1.516
C4-F5	1.383
C3-O6	1.424
O6-C7	1.422
C7-C8	1.498
C8=C9	1.335
C9-C10	1.490
C10-F11	1.395

angle	value (degrees)
C1-C2-C3	123.6
C2-C3-C4	112.2
C2-C3-O6	111.6
C4-C3-O6	103.8
C3-C4-F5	109.5
C3-O6-C7	113.4
O6-C7-C8	111.0
C7-C8-C9	127.0
C8-C9-C10	126.3
C9-C10-F11	108.7

C=C(C)C[C@H](O)[Si](C)(C)C

bond	length (Å)
C1=C2	1.337
C2-C3	1.500
C2-C4	1.504
C4-C5	1.534
C5-O6	1.431
C5-Si7	1.893
Si7-C8	1.866
Si7-C9	1.871
Si7-C10	1.864

angle	value (degrees)
C1-C2-C3	122.1
C1-C2-C4	121.3
C3-C2-C4	116.6
C2-C4-C5	111.2
C4-C5-O6	110.7
C4-C5-Si7	113.5
O6-C5-Si7	106.2
C5-Si7-C8	108.8
C5-Si7-C9	108.4
C5-Si7-C10	108.3
C8-Si7-C9	110.5
C8-Si7-C10	110.5
C9-Si7-C10	110.4

CN(/C=C/C(=O)O)C[C@H]1CO1

bond	length (Å)
C1-N2	1.448
N2-C3	1.349
C3=C4	1.355
C4-C5	1.453
C5=O6	1.213
C5-O7	1.357
N2-C8	1.444
C8-C9	1.509
C9-C10	1.460
C10-O11	1.436
O11-C9	1.426

angle	value (degrees)
C1-N2-C3	119.4
C1-N2-C8	119.6
C3-N2-C8	119.9
N2-C3-C4	126.7
C3-C4-C5	117.8
C4-C5-O6	126.9
C4-C5-O7	111.8
O6-C5-O7	121.3
N2-C8-C9	114.2
C8-C9-C10	122.4
C8-C9-O11	116.0
C10-C9-O11	59.7
C9-C10-O11	59.0
C10-O11-C9	61.3

CN(/C=C\C(=O)O)C[C@H]1CO1

bond	length (Å)
C1-N2	1.453
N2-C3	1.346
C3=C4	1.365
C4-C5	1.446
C5=O6	1.217
C5-O7	1.358
N2-C8	1.452
C8-C9	1.500
C9-C10	1.459
C10-O11	1.431
O11-C9	1.438

angle	value (degrees)
C1-N2-C3	119.7
C1-N2-C8	115.2
C3-N2-C8	124.5
N2-C3-C4	132.8
C3-C4-C5	129.2
C4-C5-O6	128.7
C4-C5-O7	111.0
O6-C5-O7	120.3
N2-C8-C9	112.8
C8-C9-C10	120.3
C8-C9-O11	115.3
C10-C9-O11	59.2
C9-C10-O11	59.7
C10-O11-C9	61.1